# Bonds broken and formed, computed (gas phase, 298.15 K, bond dissociation enthalpies in kJ/mol, machine-learned potential, ±2 kJ/mol)

C#CCC(=O)OCCN + Br → C#CBr + CC(=O)OCCN
Broken: C-C in C#CCC(=O)OCCN 497.0, Br-H in Br 364.7
Formed: C-Br in C#CBr 398.6, C-H in CC(=O)OCCN 412.3
ΔH = 861.7 - 810.9 = 50.8 kJ/mol